A relaxed molecule: calculated positions (Å); atoms in the order of the SMILES, hydrogens last

## COC(CCC#N)(OC)SC

Bonds of each atom but hydrogen, with their lengths:
C1: O2 1.425, H12 1.088, H13 1.085, H14 1.089
O2: C1 1.425, C3 1.396
C3: O2 1.396, C4 1.525, O8 1.400, S10 1.836
C4: C3 1.525, C5 1.527, H15 1.089, H16 1.090
C5: C4 1.527, C6 1.462, H17 1.088, H18 1.088
C6: C5 1.462, N7 1.156
N7: C6 1.156
O8: C3 1.400, C9 1.424
C9: O8 1.424, H19 1.090, H20 1.089, H21 1.086
S10: C3 1.836, C11 1.802
C11: S10 1.802, H22 1.087, H23 1.088, H24 1.084

Triple bond: C6#N7

atom x y z
C1 2.142 -1.605 0.277
O2 1.476 -0.356 0.440
C3 0.182 -0.280 -0.078
C4 -0.348 1.091 0.327
C5 0.548 2.234 -0.145
C6 -0.009 3.527 0.250
N7 -0.476 4.534 0.574
O8 -0.640 -1.317 0.380
C9 -0.851 -1.354 1.788
S10 0.268 -0.477 -1.901
C11 -1.480 -0.664 -2.295
H12 2.374 -1.795 -0.769
H13 3.059 -1.525 0.851
H14 1.535 -2.424 0.660
H15 -1.354 1.207 -0.073
H16 -0.416 1.125 1.414
H17 1.541 2.132 0.288
H18 0.653 2.212 -1.228
H19 -1.603 -0.629 2.098
H20 0.076 -1.173 2.331
H21 -1.211 -2.355 2.009
H22 -2.047 0.225 -2.031
H23 -1.528 -0.802 -3.373
H24 -1.888 -1.535 -1.794